Distorted molecules, calculated positions (Å) and forces (eV/Å, ±0.009). Atoms in the order of the SMILES, hydrogens last

C#C/C=N\CCC(C)=O

Energy above the relaxed shape: 0.942 eV

| atom | x (Å) | y (Å) | z (Å) | Fx (eV/Å) | Fy (eV/Å) | Fz (eV/Å) |
| --- | --- | --- | --- | --- | --- | --- |
| C1 | -3.051 | -1.341 | 1.827 | -0.823 | 0.538 | 1.736 |
| C2 | -2.552 | -1.541 | 0.781 | 1.378 | -0.622 | -4.490 |
| C3 | -2.023 | -1.777 | -0.595 | -0.626 | -1.150 | 1.634 |
| N4 | -0.821 | -1.608 | -0.918 | 1.448 | 0.884 | -1.170 |
| C5 | 0.180 | -0.947 | -0.053 | -3.632 | -0.899 | 1.622 |
| C6 | 0.590 | 0.362 | -0.634 | 1.454 | -3.422 | -1.919 |
| C7 | 1.683 | 0.913 | 0.133 | 0.315 | 4.816 | -1.344 |
| C8 | 2.162 | 2.341 | -0.263 | -2.500 | -1.842 | -1.915 |
| O9 | 2.151 | 0.442 | 1.095 | 1.411 | -2.400 | 2.940 |
| H10 | -3.474 | -0.993 | 2.700 | -0.557 | 0.180 | 1.294 |
| H11 | -2.625 | -2.365 | -1.313 | -0.085 | 0.662 | 0.595 |
| H12 | -0.334 | -0.815 | 0.955 | 1.068 | 0.043 | -0.848 |
| H13 | 0.940 | -1.680 | 0.041 | 1.056 | -0.217 | 0.159 |
| H14 | -0.213 | 0.994 | -0.696 | -1.902 | 1.798 | -0.233 |
| H15 | 0.927 | 0.099 | -1.674 | -0.197 | 0.725 | 0.659 |
| H16 | 2.376 | 2.305 | -1.313 | 0.589 | 0.076 | -0.663 |
| H17 | 2.947 | 2.669 | 0.289 | 2.302 | 0.625 | 1.571 |
| H18 | 1.374 | 3.069 | -0.226 | -0.701 | 0.207 | 0.371 |

NCO[P@](=O)(O)OP(=O)(O)O

Energy above the relaxed shape: 1.039 eV

| atom | x (Å) | y (Å) | z (Å) | Fx (eV/Å) | Fy (eV/Å) | Fz (eV/Å) |
| --- | --- | --- | --- | --- | --- | --- |
| N1 | 1.583 | -1.784 | -0.539 | -0.477 | -8.967 | 1.774 |
| C2 | 1.872 | -1.096 | 0.551 | 0.931 | 3.254 | 1.208 |
| O3 | 0.736 | -0.733 | 1.488 | -0.191 | -0.168 | 0.051 |
| P4 | -0.083 | 0.553 | 1.284 | 0.033 | -0.013 | -0.008 |
| O5 | 0.629 | 1.761 | 0.848 | -0.018 | 0.010 | 0.009 |
| O6 | -0.844 | 0.634 | 2.649 | -0.016 | 0.016 | 0.012 |
| O7 | -1.250 | 0.223 | 0.236 | -0.005 | -0.008 | 0.007 |
| P8 | -1.202 | 0.616 | -1.323 | 0.014 | -0.031 | -0.036 |
| O9 | -0.359 | -0.295 | -2.088 | -0.083 | 0.037 | -0.002 |
| O10 | -0.862 | 2.132 | -1.327 | -0.012 | -0.006 | -0.009 |
| O11 | -2.717 | 0.605 | -1.724 | 0.007 | 0.008 | 0.006 |
| H12 | 1.189 | -2.860 | -0.159 | 1.611 | 3.652 | -1.679 |
| H13 | 0.908 | -1.557 | -1.174 | -1.940 | 1.886 | -1.871 |
| H14 | 2.249 | -0.155 | 0.163 | 0.233 | 0.556 | 0.715 |
| H15 | 2.577 | -1.547 | 1.238 | -0.102 | -0.221 | -0.184 |
| H16 | -1.275 | 1.483 | 2.781 | 0.005 | -0.006 | 0.005 |
| H17 | -0.180 | 2.320 | -0.644 | 0.011 | 0.002 | 0.006 |
| H18 | -2.906 | -0.121 | -2.325 | -0.003 | 0.000 | -0.006 |

COC(=O)c1cccc(CCN)c1

Energy above the relaxed shape: 6.504 eV

| atom | x (Å) | y (Å) | z (Å) | Fx (eV/Å) | Fy (eV/Å) | Fz (eV/Å) |
| --- | --- | --- | --- | --- | --- | --- |
| C1 | 4.107 | 0.521 | -2.021 | 10.188 | 2.729 | 0.634 |
| O2 | 3.040 | 0.950 | -1.515 | -5.349 | 4.880 | 2.835 |
| C3 | 2.188 | -0.001 | -1.234 | -7.651 | 27.271 | 6.405 |
| O4 | 2.342 | -0.978 | -1.422 | 5.512 | -31.780 | -6.099 |
| C5 | 0.890 | 0.473 | -0.659 | -0.592 | -3.091 | -1.645 |
| C6 | 0.613 | 1.723 | -0.450 | -4.227 | 5.496 | 2.850 |
| C7 | -0.649 | 2.213 | 0.096 | -0.875 | -5.361 | -0.626 |
| C8 | -1.741 | 1.234 | 0.352 | 6.024 | 1.334 | -2.591 |
| C9 | -1.467 | -0.057 | -0.067 | 0.175 | -1.585 | 0.407 |
| C10 | -2.529 | -1.153 | 0.338 | 4.092 | -1.882 | -4.351 |
| C11 | -2.125 | -1.851 | 1.628 | -2.989 | -1.453 | -3.068 |
| N12 | -2.256 | -0.919 | 2.615 | -0.498 | -1.386 | 7.229 |
| C13 | -0.196 | -0.411 | -0.646 | -0.695 | -2.976 | 1.559 |
| H14 | 4.753 | -0.041 | -1.293 | -0.716 | -0.379 | -1.025 |
| H15 | 4.039 | 0.182 | -2.969 | -0.116 | -1.862 | -2.918 |
| H16 | 4.810 | 1.527 | -2.114 | -1.399 | -2.285 | -0.152 |
| H17 | 1.242 | 2.531 | -0.577 | 1.921 | 1.092 | -0.431 |
| H18 | -0.789 | 3.205 | 0.294 | -0.183 | 2.391 | 0.400 |
| H19 | -2.685 | 1.425 | 0.641 | -2.824 | 1.179 | 1.388 |
| H20 | -3.503 | -0.738 | 0.313 | -0.945 | 0.082 | 0.117 |
| H21 | -2.314 | -1.980 | -0.568 | -1.288 | 1.862 | 2.161 |
| H22 | -2.955 | -2.630 | 1.757 | 1.356 | 0.689 | 0.090 |
| H23 | -1.194 | -2.327 | 1.477 | 1.187 | -0.652 | 0.010 |
| H24 | -2.105 | -1.526 | 3.585 | -0.873 | 2.135 | -2.703 |
| H25 | -1.513 | -0.287 | 2.750 | 1.212 | 1.020 | -0.658 |
| H26 | 0.001 | -1.561 | -0.840 | -0.449 | 2.529 | 0.184 |

COC(CCC#N)(OC)C(=O)O

Energy above the relaxed shape: 0.590 eV

| atom | x (Å) | y (Å) | z (Å) | Fx (eV/Å) | Fy (eV/Å) | Fz (eV/Å) |
| --- | --- | --- | --- | --- | --- | --- |
| C1 | 0.298 | -1.269 | 2.022 | -0.011 | 0.013 | 0.022 |
| O2 | -0.443 | -0.135 | 1.580 | -0.005 | -0.005 | 0.011 |
| C3 | -0.216 | 0.272 | 0.241 | -0.514 | -0.252 | -0.087 |
| C4 | 1.218 | 0.758 | 0.041 | -0.005 | -0.067 | -0.035 |
| C5 | 1.586 | 1.034 | -1.421 | -0.010 | -0.007 | -0.028 |
| C6 | 1.941 | -0.182 | -2.154 | -0.025 | 0.072 | 0.052 |
| N7 | 2.268 | -1.133 | -2.722 | 0.022 | -0.065 | -0.043 |
| O8 | -0.434 | -0.749 | -0.665 | 0.003 | -0.863 | -0.764 |
| C9 | -1.769 | -1.336 | -0.799 | -0.563 | 7.447 | 6.738 |
| C10 | -1.202 | 1.448 | 0.017 | 0.015 | -0.029 | 0.013 |
| O11 | -1.335 | 1.962 | -1.058 | -0.018 | 0.005 | -0.025 |
| O12 | -1.867 | 1.861 | 1.096 | -0.025 | 0.010 | 0.016 |
| H13 | 0.334 | -2.030 | 1.247 | -0.002 | -0.008 | -0.023 |
| H14 | 1.310 | -0.988 | 2.310 | 0.017 | 0.007 | 0.004 |
| H15 | -0.225 | -1.653 | 2.891 | -0.005 | -0.005 | 0.005 |
| H16 | 1.892 | 0.005 | 0.447 | 0.005 | 0.005 | -0.006 |
| H17 | 1.348 | 1.668 | 0.626 | -0.016 | 0.006 | 0.006 |
| H18 | 0.764 | 1.532 | -1.932 | 0.005 | -0.006 | 0.008 |
| H19 | 2.450 | 1.696 | -1.455 | 0.011 | 0.004 | 0.002 |
| H20 | -2.084 | -1.614 | 0.261 | 0.242 | -0.273 | -1.467 |
| H21 | -1.763 | -2.052 | -1.433 | 0.298 | -4.627 | -4.174 |
| H22 | -2.455 | -0.462 | -1.050 | 0.579 | -1.364 | -0.231 |
| H23 | -1.616 | 1.269 | 1.822 | 0.005 | 0.000 | 0.004 |

C=C[C@H](O/C=C\c1ccco1)C(F)F

Energy above the relaxed shape: 4.314 eV

| atom | x (Å) | y (Å) | z (Å) | Fx (eV/Å) | Fy (eV/Å) | Fz (eV/Å) |
| --- | --- | --- | --- | --- | --- | --- |
| C1 | 0.565 | 1.663 | 1.831 | -7.829 | -9.133 | -3.068 |
| C2 | -0.573 | 0.911 | 2.338 | 5.671 | 8.037 | 4.357 |
| C3 | -1.329 | -0.095 | 1.807 | -1.446 | -4.760 | -2.359 |
| O4 | -0.673 | -0.473 | 0.595 | 0.483 | -1.005 | -1.762 |
| C5 | 0.413 | -1.358 | 0.662 | -4.729 | 0.219 | 6.540 |
| C6 | 1.286 | -1.535 | -0.213 | 5.707 | 0.298 | -7.594 |
| C7 | 1.427 | -0.836 | -1.595 | -6.594 | 1.424 | 4.246 |
| C8 | 0.420 | 0.100 | -2.128 | 2.751 | -2.293 | 2.047 |
| C9 | 1.078 | 0.428 | -3.287 | -1.236 | 3.637 | -4.483 |
| C10 | 2.263 | -0.183 | -3.503 | -7.883 | 0.780 | 10.797 |
| O11 | 2.407 | -1.052 | -2.366 | 2.270 | 0.275 | -2.200 |
| C12 | -2.798 | 0.329 | 1.454 | 2.575 | -0.910 | -1.906 |
| F13 | -3.453 | -0.749 | 0.941 | -0.145 | 0.301 | 0.545 |
| F14 | -3.365 | 0.754 | 2.557 | -0.972 | 0.396 | 0.676 |
| H15 | 0.813 | 1.325 | 0.856 | 0.907 | 0.268 | -0.742 |
| H16 | 0.992 | 2.352 | 2.301 | 3.292 | 5.557 | 3.943 |
| H17 | -0.816 | 1.370 | 3.362 | -0.239 | -1.223 | -1.349 |
| H18 | -1.375 | -1.084 | 2.355 | -0.251 | 1.281 | 0.357 |
| H19 | 0.494 | -1.981 | 1.636 | -0.406 | 1.258 | -1.517 |
| H20 | 2.171 | -2.171 | -0.145 | -0.662 | -0.302 | 0.887 |
| H21 | -0.495 | 0.504 | -1.672 | 0.843 | -0.537 | -0.323 |
| H22 | 0.660 | 1.187 | -4.057 | 0.804 | -1.425 | 1.339 |
| H23 | 2.818 | -0.377 | -4.167 | 7.595 | -2.173 | -9.100 |
| H24 | -2.723 | 1.071 | 0.636 | -0.506 | 0.031 | 0.674 |

C=CCC#CCc1ccc(C)cc1

Energy above the relaxed shape: 10.031 eV

| atom | x (Å) | y (Å) | z (Å) | Fx (eV/Å) | Fy (eV/Å) | Fz (eV/Å) |
| --- | --- | --- | --- | --- | --- | --- |
| C1 | -0.546 | 2.819 | -0.992 | -6.888 | 23.278 | -6.150 |
| C2 | -0.421 | 3.177 | -2.351 | 1.379 | 1.423 | 4.079 |
| C3 | 0.336 | 2.173 | -3.283 | -5.009 | 4.701 | 0.195 |
| C4 | 0.478 | 0.965 | -2.693 | 1.195 | -3.774 | 0.684 |
| C5 | 0.820 | -0.085 | -2.193 | -0.744 | -1.792 | 0.181 |
| C6 | 0.808 | -1.510 | -1.633 | 6.365 | 5.407 | 4.447 |
| C7 | 0.454 | -1.400 | -0.129 | -0.007 | -0.324 | -1.060 |
| C8 | 1.116 | -0.777 | 0.934 | 5.779 | 2.409 | -9.134 |
| C9 | 0.710 | -0.674 | 2.151 | -3.571 | -2.375 | 1.196 |
| C10 | -0.403 | -1.342 | 2.590 | -1.926 | 0.148 | -3.118 |
| C11 | -0.939 | -1.226 | 3.942 | 7.845 | -5.252 | -1.959 |
| C12 | -1.085 | -1.993 | 1.501 | -2.549 | -1.890 | 5.672 |
| C13 | -0.640 | -2.048 | 0.289 | -1.250 | -3.542 | -7.272 |
| H14 | -0.320 | 2.030 | -0.853 | 4.575 | -17.843 | 4.950 |
| H15 | -1.083 | 3.912 | -0.309 | 1.857 | -4.321 | -1.555 |
| H16 | -0.429 | 4.321 | -2.686 | -0.425 | -2.773 | 0.524 |
| H17 | 1.119 | 2.778 | -3.462 | 3.430 | 1.127 | -1.150 |
| H18 | -0.433 | 2.447 | -4.003 | 0.356 | -1.770 | -1.586 |
| H19 | 1.933 | -1.834 | -1.477 | -1.658 | 0.624 | -0.979 |
| H20 | 0.453 | -2.140 | -2.307 | -2.552 | -2.967 | -2.113 |
| H21 | 2.157 | -0.156 | 0.425 | -2.850 | -1.661 | 2.202 |
| H22 | 1.258 | -0.232 | 2.798 | 3.555 | 3.216 | 4.251 |
| H23 | -1.846 | -1.262 | 3.993 | -10.328 | -0.185 | 0.052 |
| H24 | -0.626 | -0.477 | 4.482 | 2.169 | 3.896 | 2.656 |
| H25 | -0.641 | -2.199 | 4.384 | 0.083 | 0.602 | 0.563 |
| H26 | -1.892 | -2.744 | 1.609 | 0.045 | 0.974 | 0.962 |
| H27 | -1.167 | -2.887 | -0.714 | 1.123 | 2.667 | 3.462 |